Isomers of C6H8F4O (calculated, isolated molecules, 298.15 K, ±0.9 kJ/mol)

| isomer | enthalpy above the lowest of these (kJ/mol) |
| --- | --- |
| FC[C@H]1CC[C@@H]1OC(F)(F)F | 0 |
| FC[C@H]1CC[C@H]1OC(F)(F)F | 8 |